Molecules in contact, calculated (isolated molecules, best geometry found, against the relaxed molecules far apart, ±0.4 kJ/mol):

{"pair": "Oc1ccccn1 with N#N", "binding_energy_kj_per_mol": 7, "closest_contact": "H···N 2.28 Å"}
{"pair": "ClCl with CC(C)C", "binding_energy_kj_per_mol": 8, "closest_contact": "Cl···H 3.04 Å"}
{"pair": "C#CCC1CC1 with Br", "binding_energy_kj_per_mol": 18, "closest_contact": "C···H 2.35 Å"}
{"pair": "N=C=NCCO with N", "binding_energy_kj_per_mol": 29, "closest_contact": "H···N 2.08 Å"}